**Bond dissociation enthalpies (calculated, gas phase, 298.15 K, ±0.5 kcal/mol)**

**FC(F)(F)CNc1cccc(-c2ccccc2)c1**

bond: radicals formed; bond dissociation enthalpy (kcal/mol)
C-F: [F] + F[C](F)CNc1cccc(-c2ccccc2)c1; 127.0
C-C: FC(F)(F)CNc1c[c]ccc1 + [c]1ccccc1; 118.2
C-H: FC(F)(F)CNc1cc[c]c(-c2ccccc2)c1 + [H]; 113.8
C-H: FC(F)(F)CNc1cccc(-c2cc[c]cc2)c1 + [H]; 112.9
C-H: FC(F)(F)CNc1[c]ccc(-c2ccccc2)c1 + [H]; 112.6
C-H: FC(F)(F)CNc1cccc(-c2[c]cccc2)c1 + [H]; 112.6
C-H: FC(F)(F)CNc1c[c]cc(-c2ccccc2)c1 + [H]; 112.6
C-H: FC(F)(F)CNc1cccc(-c2c[c]ccc2)c1 + [H]; 112.5
C-H: FC(F)(F)CNc1[c]c(-c2ccccc2)ccc1 + [H]; 112.0
C-N: [NH]CC(F)(F)F + [c]1cccc(-c2ccccc2)c1; 100.9
C-H: FC(F)(F)[CH]Nc1cccc(-c2ccccc2)c1 + [H]; 90.2
C-C: F[C](F)F + [CH2]Nc1cccc(-c2ccccc2)c1; 90.0
N-H: FC(F)(F)C[N]c1cccc(-c2ccccc2)c1 + [H]; 87.9
C-N: [CH2]C(F)(F)F + [NH]c1cccc(-c2ccccc2)c1; 74.1

**CC(=O)Nc1ccnc(C=O)n1**

C-H: CC(=O)Nc1[c]cnc(C=O)n1 + [H]; 115.3
C-N: CC([NH])=O + O=Cc1n[c]ccn1; 112.8
N-H: CC(=O)[N]c1ccnc(C=O)n1 + [H]; 110.3
C-H: CC(=O)Nc1c[c]nc(C=O)n1 + [H]; 108.4
C-H: [CH2]C(=O)Nc1ccnc(C=O)n1 + [H]; 98.0
C-N: C[C]=O + [NH]c1ccnc(C=O)n1; 92.6
C-H: CC(=O)Nc1ccnc([C]=O)n1 + [H]; 92.1
C-C: CC(=O)Nc1ccn[c]n1 + [CH]=O; 92.0
C-C: [CH3] + O=[C]Nc1ccnc(C=O)n1; 89.9

**NC1CCN(C=O)CC1**

C-H: NC1[CH]CN(C=O)CC1 + [H]; 101.0
N-H: [NH]C1CCN(C=O)CC1 + [H]; 100.9
C-N: NC1CC[N]CC1 + [CH]=O; 95.3
C-H: NC1CCN([C]=O)CC1 + [H]; 94.2
C-H: NC1C[CH]N(C=O)CC1 + [H]; 93.5
C-H: N[C]1CCN(C=O)CC1 + [H]; 91.1
C-N: [NH2] + O=CN1CC[CH]CC1; 86.7

**C=COCC=CN(C)C**

C-H: [CH]=COCC=CN(C)C + [H]; 112.6
C-H: C=COC[C]=CN(C)C + [H]; 111.1
C-H: C=[C]OCC=CN(C)C + [H]; 109.9
C-H: C=COCC=[C]N(C)C + [H]; 107.1
C-O: [CH]=C + CN(C)C=CC[O]; 101.1
C-C: [CH2]OC=C + [CH]=CN(C)C; 100.7
C-N: [CH]=CCOC=C + C[N]C; 96.7
C-H: [CH2]N(C)C=CCOC=C + [H]; 92.4
C-H: C=CO[CH]C=CN(C)C + [H]; 83.1
C-N: C=COCC=C[N]C + [CH3]; 69.1
C-O: C=C[O] + [CH2]C=CN(C)C; 49.9

**CC(=O)c1nnon1**

C-C: C[C]=O + [c]1nnon1; 104.0
C-H: [CH2]C(=O)c1nnon1 + [H]; 96.0
C-C: [CH3] + O=[C]c1nnon1; 89.5

**NC(=O)c1cccc(NC(=O)CC2CC2)c1**

C-H: NC(=O)c1cc[c]c(NC(=O)CC2CC2)c1 + [H]; 113.2
C-H: NC(=O)c1c[c]cc(NC(=O)CC2CC2)c1 + [H]; 112.9
C-N: NC(=O)c1c[c]ccc1 + [NH]C(=O)CC1CC1; 112.2
C-H: NC(=O)c1[c]ccc(NC(=O)CC2CC2)c1 + [H]; 111.7
N-H: [NH]C(=O)c1cccc(NC(=O)CC2CC2)c1 + [H]; 110.9
C-H: NC(=O)c1[c]c(NC(=O)CC2CC2)ccc1 + [H]; 110.2
C-H: NC(=O)c1cccc(NC(=O)CC2[CH]C2)c1 + [H]; 109.1
C-H: NC(=O)c1cccc(NC(=O)C[C]2CC2)c1 + [H]; 106.3
C-C: N[C]=O + O=C(CC1CC1)Nc1c[c]ccc1; 101.3
C-N: [NH2] + O=[C]c1cccc(NC(=O)CC2CC2)c1; 98.6
N-H: NC(=O)c1cccc([N]C(=O)CC2CC2)c1 + [H]; 98.1
C-C: [CH2]C(=O)Nc1cccc(C(N)=O)c1 + [CH]1CC1; 95.6
C-H: NC(=O)c1cccc(NC(=O)[CH]C2CC2)c1 + [H]; 91.2
C-C: NC(=O)c1cccc(N[C]=O)c1 + [CH2]C1CC1; 86.0
C-N: [NH]c1cccc(C(N)=O)c1 + O=[C]CC1CC1; 85.3

**CP(C)(=O)CC=O**

C-H: [CH2]P(C)(=O)CC=O + [H]; 103.0
C-H: CP(C)(=O)[CH]C=O + [H]; 94.2
C-H: CP(C)(=O)C[C]=O + [H]; 89.5
C-P: [CH3] + C[P](=O)CC=O; 86.1
C-C: [CH2]P(C)(C)=O + [CH]=O; 83.5
C-P: C[P](C)=O + [CH2]C=O; 78.0

**CN(C)CNC(=O)C(N)C(C)(C)C**

N-H: CN(C)C[N]C(=O)C(N)C(C)(C)C + [H]; 110.3
C-H: [CH2]C(C)(C)C(N)C(=O)NCN(C)C + [H]; 101.9
N-H: CN(C)CNC(=O)C([NH])C(C)(C)C + [H]; 100.0
C-N: CN(C)C[NH] + CC(C)(C)C(N)[C]=O; 97.7
C-H: CN(C)[CH]NC(=O)C(N)C(C)(C)C + [H]; 93.8
C-H: [CH2]N(C)CNC(=O)C(N)C(C)(C)C + [H]; 93.2
C-N: [CH2]N(C)C + CC(C)(C)C(N)C([NH])=O; 91.8
C-H: CN(C)CNC(=O)[C](N)C(C)(C)C + [H]; 86.2
C-C: C[C](C)C(N)C(=O)NCN(C)C + [CH3]; 85.0
C-N: CN(C)CNC(=O)[CH]C(C)(C)C + [NH2]; 82.5
C-C: CN(C)CN[C]=O + CC(C)(C)[CH]N; 81.5
C-N: [CH3] + C[N]CNC(=O)C(N)C(C)(C)C; 80.2
C-N: C[N]C + [CH2]NC(=O)C(N)C(C)(C)C; 75.4
C-C: CN(C)CNC(=O)[CH]N + C[C](C)C; 69.8